**Electron affinities of radicals, calculated (gas phase, 298.15 K, from a machine-learned potential, ±0.02 eV)**

radical	anion	electron affinity (eV)
O=C(Cl)[CH]C1CCC1	O=C(Cl)[CH-]C1CCC1	2.467
O=C(Cl)[CH]CCO	O=C(Cl)[CH-]CCO	2.591